**Computed reaction energies (isolated molecules, 298.15 K, ±4 kJ/mol)**

| reaction | type | ΔH (kJ/mol) |
| --- | --- | --- |
| N#Cc1cccc2ccc(C=O)cc12 + CN (methylamine) → CN=Cc1ccc2cccc(C#N)c2c1 + O (water) | imine formation with methylamine | -26.0 |
| N#Cc1cccc2ccc(C=O)cc12 + ClCl (chlorine) → N#Cc1c(Cl)ccc2ccc(C=O)cc12 + Cl (hydrogen chloride) | chlorination of the aromatic ring | -113.9 |
| N#Cc1cccc2ccc(C=O)cc12 + [H][H] (hydrogen) → N#Cc1cccc2ccc(CO)cc12 | hydrogenation of the C=O bond | -61.0 |
| N#Cc1cccc2ccc(C=O)cc12 + ClCl (chlorine) → N#Cc1cc(Cl)cc2ccc(C=O)cc12 + Cl (hydrogen chloride) | chlorination of the aromatic ring | -116.8 |
| N#Cc1cccc2ccc(CO)cc12 + ClCl (chlorine) → N#Cc1ccc(Cl)c2ccc(CO)cc12 + Cl (hydrogen chloride) | chlorination of the aromatic ring | -116.7 |
| N#Cc1cccc2ccc(CO)cc12 + O (water) → NC(=O)c1cccc2ccc(CO)cc12 | addition of water to the C≡N bond | -64.1 |
| N#Cc1cccc2ccc(CO)cc12 + O[N+](=O)[O-] (nitric acid) → N#Cc1cccc2ccc(CO)c([N+](=O)[O-])c12 + O (water) | nitration of the aromatic ring with nitric acid | -85.3 |
| N#Cc1cccc2ccc(CO)cc12 + C (methane) → CO (methanol) + Cc1ccc2cccc(C#N)c2c1 | exchange of groups with methane | 18.4 |
| N#Cc1cccc2ccc(F)cc12 + O (water) → NC(=O)c1cccc2ccc(F)cc12 | addition of water to the C≡N bond | -65.4 |
| N#Cc1cccc2ccc(F)cc12 + O[N+](=O)[O-] (nitric acid) → N#Cc1cc([N+](=O)[O-])cc2ccc(F)cc12 + O (water) | nitration of the aromatic ring with nitric acid | -117.7 |
| N#Cc1cccc2ccc(F)cc12 + C (methane) → C#N (hydrogen cyanide) + Cc1cccc2ccc(F)cc12 | exchange of groups with methane | 37.0 |
| N#Cc1cccc2ccc(F)cc12 + ClCl (chlorine) → N#Cc1ccc(Cl)c2ccc(F)cc12 + Cl (hydrogen chloride) | chlorination of the aromatic ring | -118.9 |
| N#Cc1cccc2ccc(O)cc12 + O[N+](=O)[O-] (nitric acid) → N#Cc1cc([N+](=O)[O-])cc2ccc(O)cc12 + O (water) | nitration of the aromatic ring with nitric acid | -121.0 |
| N#Cc1cccc2ccc(O)cc12 + O[N+](=O)[O-] (nitric acid) → N#Cc1cccc2c([N+](=O)[O-])cc(O)cc12 + O (water) | nitration of the aromatic ring with nitric acid | -103.4 |
| N#Cc1cccc2ccc(O)cc12 + C (methane) → C#N (hydrogen cyanide) + Cc1cccc2ccc(O)cc12 | exchange of groups with methane | 42.6 |
| N#Cc1cccc2ccc(O)cc12 + ClCl (chlorine) → N#Cc1cccc2c(Cl)cc(O)cc12 + Cl (hydrogen chloride) | chlorination of the aromatic ring | -118.4 |
| N#Cc1cccc2ccc([N+](=O)[O-])cc12 + O[N+](=O)[O-] (nitric acid) → N#Cc1cccc2cc([N+](=O)[O-])c([N+](=O)[O-])cc12 + O (water) | nitration of the aromatic ring with nitric acid | -77.6 |
| N#Cc1cccc2ccc([N+](=O)[O-])cc12 + ClCl (chlorine) → N#Cc1cc(Cl)cc2ccc([N+](=O)[O-])cc12 + Cl (hydrogen chloride) | chlorination of the aromatic ring | -115.9 |
| N#Cc1cccc2ccc([N+](=O)[O-])cc12 + O[N+](=O)[O-] (nitric acid) → N#Cc1ccc([N+](=O)[O-])c2ccc([N+](=O)[O-])cc12 + O (water) | nitration of the aromatic ring with nitric acid | -96.7 |
| N#Cc1cccc2ccc([N+](=O)[O-])cc12 + O (water) → NC(=O)c1cccc2ccc([N+](=O)[O-])cc12 | addition of water to the C≡N bond | -69.0 |
| NC(=O)c1ccc2cccc(Br)c2c1 + O[N+](=O)[O-] (nitric acid) → NC(=O)c1ccc2cc([N+](=O)[O-])cc(Br)c2c1 + O (water) | nitration of the aromatic ring with nitric acid | -120.5 |
| NC(=O)c1ccc2cccc(Br)c2c1 + C (methane) → Cc1ccc2cccc(Br)c2c1 + NC=O (formamide) | exchange of groups with methane | 33.4 |
| NC(=O)c1ccc2cccc(Br)c2c1 + O (water) → N (ammonia) + O=C(O)c1ccc2cccc(Br)c2c1 | hydrolysis of the C(=O)-N bond | 1.3 |
| NC(=O)c1ccc2cccc(Br)c2c1 + ClCl (chlorine) → NC(=O)c1cc2c(Br)cccc2cc1Cl + Cl (hydrogen chloride) | chlorination of the aromatic ring | -106.6 |
| NC(=O)c1ccc2cccc(C(=O)O)c2c1 + ClCl (chlorine) → NC(=O)c1ccc2cc(Cl)cc(C(=O)O)c2c1 + Cl (hydrogen chloride) | chlorination of the aromatic ring | -119.5 |
| NC(=O)c1ccc2cccc(C(=O)O)c2c1 + O[N+](=O)[O-] (nitric acid) → NC(=O)c1ccc2cccc(C(=O)O)c2c1[N+](=O)[O-] + O (water) | nitration of the aromatic ring with nitric acid | -69.2 |
| NC(=O)c1ccc2cccc(C(=O)O)c2c1 + O (water) → N (ammonia) + O=C(O)c1ccc2cccc(C(=O)O)c2c1 | hydrolysis of the C(=O)-N bond | 5.2 |
| NC(=O)c1ccc2cccc(C(=O)O)c2c1 + CN (methylamine) → CNC(=O)c1cccc2ccc(C(N)=O)cc12 + O (water) | condensation of the acid with methylamine | -29.9 |
| NC(=O)c1ccc2cccc(C(F)(F)F)c2c1 + ClCl (chlorine) → NC(=O)c1ccc2c(Cl)ccc(C(F)(F)F)c2c1 + Cl (hydrogen chloride) | chlorination of the aromatic ring | -118.5 |
| NC(=O)c1ccc2cccc(C(F)(F)F)c2c1 + O (water) → N (ammonia) + O=C(O)c1ccc2cccc(C(F)(F)F)c2c1 | hydrolysis of the C(=O)-N bond | 1.9 |
| NC(=O)c1ccc2cccc(C(F)(F)F)c2c1 + C (methane) → Cc1ccc2cccc(C(F)(F)F)c2c1 + NC=O (formamide) | exchange of groups with methane | 32.5 |
| NC(=O)c1ccc2cccc(C(F)(F)F)c2c1 + O[N+](=O)[O-] (nitric acid) → NC(=O)c1ccc2ccc([N+](=O)[O-])c(C(F)(F)F)c2c1 + O (water) | nitration of the aromatic ring with nitric acid | -80.2 |
| NC(=O)c1ccc2cccc(C3CC3)c2c1 + ClCl (chlorine) → NC(=O)c1ccc2cc(Cl)cc(C3CC3)c2c1 + Cl (hydrogen chloride) | chlorination of the aromatic ring | -123.4 |
| NC(=O)c1ccc2cccc(C3CC3)c2c1 + [H][H] (hydrogen) → CCCc1cccc2ccc(C(N)=O)cc12 | opening of the three-membered ring with hydrogen | -149.9 |
| NC(=O)c1ccc2cccc(C3CC3)c2c1 + ClCl (chlorine) → NC(=O)c1ccc2cccc(C3CC3Cl)c2c1 + Cl (hydrogen chloride) | chlorination of a saturated carbon | -124.6 |
| NC(=O)c1ccc2cccc(C3CC3)c2c1 + O (water) → N (ammonia) + O=C(O)c1ccc2cccc(C3CC3)c2c1 | hydrolysis of the C(=O)-N bond | -0.7 |
| NC(=O)c1ccc2cccc(C=O)c2c1 + [H][H] (hydrogen) → NC(=O)c1ccc2cccc(CO)c2c1 | hydrogenation of the C=O bond | -62.3 |
| NC(=O)c1ccc2cccc(C=O)c2c1 + C (methane) → Cc1ccc2cccc(C=O)c2c1 + NC=O (formamide) | exchange of groups with methane | 35.7 |
| NC(=O)c1ccc2cccc(C=O)c2c1 + CN (methylamine) → CN=Cc1cccc2ccc(C(N)=O)cc12 + O (water) | imine formation with methylamine | -20.5 |
| NC(=O)c1ccc2cccc(C=O)c2c1 + OO (hydrogen peroxide) → NC(=O)c1ccc2cccc(C(=O)O)c2c1 + O (water) | oxidation of the C(=O)-H group with hydrogen peroxide | -358.8 |
| NC(=O)c1ccc2cccc(CO)c2c1 → NC(=O)c1ccc2cccc(C=O)c2c1 + [H][H] (hydrogen) | loss of hydrogen from the alcohol | 62.3 |
| NC(=O)c1ccc2cccc(CO)c2c1 + O[N+](=O)[O-] (nitric acid) → NC(=O)c1ccc2ccc([N+](=O)[O-])c(CO)c2c1 + O (water) | nitration of the aromatic ring with nitric acid | -116.2 |
| NC(=O)c1ccc2cccc(CO)c2c1 + C (methane) → Cc1ccc2cccc(CO)c2c1 + NC=O (formamide) | exchange of groups with methane | 36.6 |
| NC(=O)c1ccc2cccc(CO)c2c1 + C (methane) → CO (methanol) + Cc1cccc2ccc(C(N)=O)cc12 | exchange of groups with methane | 22.0 |
| NC(=O)c1ccc2cccc(Cl)c2c1 + ClCl (chlorine) → NC(=O)c1cc(Cl)c2cccc(Cl)c2c1 + Cl (hydrogen chloride) | chlorination of the aromatic ring | -118.9 |
| NC(=O)c1ccc2cccc(Cl)c2c1 + O (water) → N (ammonia) + O=C(O)c1ccc2cccc(Cl)c2c1 | hydrolysis of the C(=O)-N bond | 1.1 |
| NC(=O)c1ccc2cccc(Cl)c2c1 + O[N+](=O)[O-] (nitric acid) → NC(=O)c1ccc2cccc(Cl)c2c1[N+](=O)[O-] + O (water) | nitration of the aromatic ring with nitric acid | -73.9 |
| NC(=O)c1ccc2cccc(Cl)c2c1 + C (methane) → Cc1ccc2cccc(Cl)c2c1 + NC=O (formamide) | exchange of groups with methane | 33.4 |